# Calculated electron affinities of radicals (gas phase, 298.15 K, ±0.02 eV)

| radical | anion | electron affinity (eV) |
| --- | --- | --- |
| COC(=O)[CH]OS(C)(=O)=O | COC(=O)[CH-]OS(C)(=O)=O | 2.414 |
| [CH2]S(=O)(=O)OCC(=O)OC | [CH2-]S(=O)(=O)OCC(=O)OC | 2.528 |